## Conformers of CC(C)Cc1cccc(B(O)O)c1, calculated (gas phase, atoms numbered as in the SMILES, hydrogens last, ±0.1 kcal/mol)

| conformer | shape | energy above the lowest (kcal/mol) |
| --- | --- | --- |
| 1 | C1-C2-C4-C5 173°; C2-C4-C5-C6 -76°; C8-C9-B10-O11 -3°; C9-B10-O11-H26 -1°; C9-B10-O12-H27 180° | 0.00 |
| 2 | C1-C2-C4-C5 174°; C2-C4-C5-C6 -75°; C8-C9-B10-O11 -2°; C9-B10-O11-H26 180°; C9-B10-O12-H27 0° | 0.04 |
| 3 | C1-C2-C4-C5 62°; C2-C4-C5-C6 -108°; C8-C9-B10-O11 -179°; C9-B10-O11-H26 0°; C9-B10-O12-H27 -180° | 0.12 |